Conformers, calculated (gas phase, atoms numbered as in the SMILES, hydrogens last, machine-learned potential, ±0.4 kJ/mol):

O=C[C@@H]1C=C[C@@H](Cc2ccccc2)C=C1:

conformer	shape	ΔE (kJ/mol)
1	O1-C2-C3-C4 -120°; C5-C6-C7-C8 -174°; C6-C7-C8-C9 77°	0.00
2	O1-C2-C3-C4 -118°; C5-C6-C7-C8 63°; C6-C7-C8-C9 -88°	2.16
3	O1-C2-C3-C4 -7°; C5-C6-C7-C8 -63°; C6-C7-C8-C9 -74°	4.01

N#C[C@H](CCCl)CC(=O)O:

conformer	shape	ΔE (kJ/mol)
1	C2-C3-C4-C5 59°; C3-C4-C5-Cl6 64°; C2-C3-C7-C8 -67°; C3-C7-C8-O9 -16°; C7-C8-O10-H18 179°	0.00
2	C2-C3-C4-C5 63°; C3-C4-C5-Cl6 -180°; C2-C3-C7-C8 -165°; C3-C7-C8-O9 12°; C7-C8-O10-H18 -178°	0.37
3	C2-C3-C4-C5 60°; C3-C4-C5-Cl6 63°; C2-C3-C7-C8 -177°; C3-C7-C8-O9 -122°; C7-C8-O10-H18 -180°	1.54
4	C2-C3-C4-C5 59°; C3-C4-C5-Cl6 178°; C2-C3-C7-C8 -69°; C3-C7-C8-O9 -19°; C7-C8-O10-H18 178°	3.56
5	C2-C3-C4-C5 -180°; C3-C4-C5-Cl6 -56°; C2-C3-C7-C8 -64°; C3-C7-C8-O9 -17°; C7-C8-O10-H18 178°	4.53

CCc1[nH]nc(F)c1OCN:

conformer	shape	ΔE (kJ/mol)
1	C1-C2-C3-N4 -74°; C6-C8-O9-C10 -88°; C8-O9-C10-N11 65°; O9-C10-N11-H20 -67°	0.00
2	C1-C2-C3-N4 -107°; C6-C8-O9-C10 -18°; C8-O9-C10-N11 -63°; O9-C10-N11-H20 -54°	0.96
3	C1-C2-C3-N4 -107°; C6-C8-O9-C10 -1°; C8-O9-C10-N11 74°; O9-C10-N11-H20 -70°	1.35
4	C1-C2-C3-N4 106°; C6-C8-O9-C10 66°; C8-O9-C10-N11 -178°; O9-C10-N11-H20 -60°	2.48
5	C1-C2-C3-N4 -72°; C6-C8-O9-C10 74°; C8-O9-C10-N11 -176°; O9-C10-N11-H20 -60°	2.97

O=N[C@H](COc1ccccc1)[N+](=O)[O-]:

conformer	shape	ΔE (kJ/mol)
1	O1-N2-C3-C4 -68°; N2-C3-C4-O5 179°; C3-C4-O5-C6 177°; C4-O5-C6-C7 4°; N2-C3-N12-O13 -107°	0.00
2	O1-N2-C3-C4 -67°; N2-C3-C4-O5 178°; C3-C4-O5-C6 -73°; C4-O5-C6-C7 -12°; N2-C3-N12-O13 67°	1.22
3	O1-N2-C3-C4 -7°; N2-C3-C4-O5 83°; C3-C4-O5-C6 -174°; C4-O5-C6-C7 -5°; N2-C3-N12-O13 -97°	4.24
4	O1-N2-C3-C4 -92°; N2-C3-C4-O5 72°; C3-C4-O5-C6 75°; C4-O5-C6-C7 6°; N2-C3-N12-O13 -109°	4.36

C=C/C=C\O[C@H](C=C)CC:

conformer	shape	ΔE (kJ/mol)
1	C1-C2-C3-C4 180°; C3-C4-O5-C6 171°; C4-O5-C6-C7 -77°; O5-C6-C7-C8 -7°; O5-C6-C9-C10 -64°	0.00
2	C1-C2-C3-C4 180°; C3-C4-O5-C6 -177°; C4-O5-C6-C7 -70°; O5-C6-C7-C8 123°; O5-C6-C9-C10 -61°	0.68
3	C1-C2-C3-C4 -180°; C3-C4-O5-C6 -172°; C4-O5-C6-C7 -68°; O5-C6-C7-C8 123°; O5-C6-C9-C10 -174°	1.63
4	C1-C2-C3-C4 -180°; C3-C4-O5-C6 172°; C4-O5-C6-C7 -75°; O5-C6-C7-C8 -9°; O5-C6-C9-C10 -176°	3.36